Calculated forces (meV/Å, ±9) and positions (Å), a distorted molecule. Atoms in the order of the SMILES, hydrogens last

CN(C)CC(=C=O)c1ccc([N+](=O)[O-])cc1

Energy above the relaxed shape: 5390 meV

| atom | Fx (meV/Å) | Fy (meV/Å) | Fz (meV/Å) | x (Å) | y (Å) | z (Å) |
| --- | --- | --- | --- | --- | --- | --- |
| C1 | -5270 | -3124 | -1478 | 0.636 | 2.503 | -2.503 |
| N2 | -3141 | 4716 | 1040 | -0.004 | 1.212 | -1.941 |
| C3 | 7721 | -4532 | -2160 | -1.327 | 0.925 | -2.560 |
| C4 | 2062 | 2307 | 8131 | 0.846 | 0.147 | -1.861 |
| C5 | 1416 | 8040 | 2887 | 0.381 | -1.030 | -0.984 |
| C6 | -614 | -3414 | -636 | 0.212 | -2.023 | -1.670 |
| O7 | -564 | -3687 | -2611 | 0.098 | -3.026 | -2.172 |
| C8 | -281 | -1959 | -1852 | 0.181 | -0.858 | 0.499 |
| C9 | -1605 | -2949 | 3312 | -0.135 | -2.011 | 1.155 |
| C10 | 2655 | 808 | -4557 | -0.460 | -2.053 | 2.655 |
| C11 | -120 | 2292 | 3348 | -0.171 | -0.811 | 3.095 |
| N12 | 131 | -5320 | -8021 | -0.297 | -0.670 | 4.722 |
| O13 | -544 | -2146 | 2696 | -0.459 | -1.732 | 5.214 |
| O14 | 602 | 7306 | 4191 | -0.190 | 0.365 | 5.144 |
| C15 | -1780 | -2906 | 5229 | 0.193 | 0.463 | 2.432 |
| C16 | 97 | -2214 | -2440 | 0.301 | 0.382 | 1.147 |
| H17 | 3625 | 918 | 2292 | 1.432 | 2.744 | -1.968 |
| H18 | 388 | 320 | -451 | 0.854 | 2.292 | -3.543 |
| H19 | 323 | -365 | -85 | -0.122 | 3.299 | -2.436 |
| H20 | -999 | -548 | 349 | -0.974 | 0.757 | -3.631 |
| H21 | -4346 | 5127 | 420 | -1.880 | 1.692 | -2.684 |
| H22 | -1327 | -551 | 450 | -1.605 | -0.010 | -2.162 |
| H23 | 2823 | -2289 | -5424 | 1.277 | 0.031 | -2.717 |
| H24 | -1915 | -1977 | -1858 | 1.797 | 0.718 | -1.147 |
| H25 | 346 | 1788 | -258 | -0.237 | -3.064 | 0.740 |
| H26 | -622 | 932 | -50 | -0.434 | -3.018 | 3.177 |
| H27 | 268 | 215 | -475 | 0.200 | 1.299 | 3.118 |
| H28 | 673 | 3212 | -1990 | 0.461 | 1.140 | 0.518 |